Reaction enthalpies from bond strengths (calculated, gas phase, 298.15 K, bond dissociation enthalpies in kcal/mol, from a machine-learned potential, ±0.5 kcal/mol)

CC1SCCCC1NN + hydrogen ([H][H]) -> methane (C) + NNC1CCCSC1; broken C-C in CC1SCCCC1NN 83.7, H-H in hydrogen ([H][H]) 104.1; formed C-H in methane (C) 104.7, C-H in NNC1CCCSC1 94.8; ΔH 187.8 - 199.5 = -11.7 kcal/mol